# Car of single atoms of Mg and O, Mg13O13, calculated

Start (Å):
O (-7.59, -0.07, 0.03); Mg (-5.50, -0.09, 0.10); O (-2.98, -0.01, 0.03); Mg (-1.01, -0.07, -0.08); O (1.27, -0.02, -0.08); Mg (3.63, 0.00, 0.03); O (5.87, -0.01, -0.01); Mg (7.62, 0.48, -0.02); O (7.80, 2.68, 0.09); Mg (5.71, 3.17, 0.05); O (3.64, 3.44, 0.10); Mg (2.71, 5.35, 0.00); O (0.93, 6.02, 0.11); Mg (-1.32, 6.15, 0.02); O (-3.29, 5.63, -0.12); Mg (-4.20, 3.58, -0.09); O (-6.17, 3.03, 0.11); Mg (-7.69, 2.30, 0.07); O (-2.39, -2.33, 0.09); Mg (-6.67, -2.20, -0.03); O (-5.59, -4.16, 0.03); Mg (-3.46, -4.25, -0.01); O (6.67, -2.28, 0.01); Mg (2.36, -2.33, 0.05); O (3.40, -4.10, 0.04); Mg (5.66, -4.01, 0.21)

Relaxed: Mg13O13
Energy released: 811 kcal/mol, ±2%

Relaxed positions (Å):
O -6.04 -0.85 2.23
Mg -4.29 -0.20 1.53
O -2.59 0.45 0.76
Mg -1.11 1.08 -0.44
O 0.87 1.24 -0.65
Mg 2.77 0.72 -0.17
O 4.52 0.12 0.58
Mg 6.47 -0.05 0.77
O 6.90 1.70 0.51
Mg 5.14 2.12 0.15
O 3.42 2.51 -0.46
Mg 1.71 3.05 -1.01
O 0.63 4.41 -1.60
Mg -1.11 4.05 -1.44
O -2.19 2.73 -0.80
Mg -3.57 2.06 0.27
O -5.19 1.55 1.02
Mg -6.78 0.73 1.54
O -1.07 -0.76 -1.27
Mg -5.80 -2.31 1.11
O -4.09 -1.95 0.52
Mg -2.52 -1.26 -0.22
O 5.95 -1.89 0.35
Mg 0.76 -0.63 -1.36
O 2.50 -1.12 -0.95
Mg 4.14 -1.57 -0.24

---

# House of single atoms of C, C16

Start (Å):
C -3.24 -0.06 -0.01
C -1.83 0.02 -0.02
C -0.18 0.16 0.14
C 1.46 -0.03 0.02
C 2.87 0.11 -0.01
C 3.20 1.12 0.09
C 3.14 2.61 0.00
C 3.20 4.18 -0.03
C 2.36 5.27 0.03
C 1.26 6.32 0.14
C -0.06 7.55 -0.01
C -0.97 6.58 -0.06
C -2.09 5.59 -0.04
C -3.14 4.54 0.01
C -3.25 3.13 0.13
C -3.26 1.63 0.06

Relaxed: C16
Energy released: 544 kcal/mol, ±2%

Relaxed positions (Å):
C (-2.37, 0.69, 0.02); C (-1.36, 0.01, 0.02); C (-0.03, -0.27, 0.03); C (1.18, -0.04, 0.03); C (2.31, 0.71, 0.03); C (3.00, 1.72, 0.04); C (3.28, 3.05, 0.04); C (3.05, 4.26, 0.04); C (2.30, 5.39, 0.04); C (1.29, 6.08, 0.04); C (-0.04, 6.36, 0.03); C (-1.25, 6.13, 0.03); C (-2.38, 5.38, 0.02); C (-3.07, 4.37, 0.02); C (-3.34, 3.04, 0.02); C (-3.12, 1.83, 0.02)

---

# House of single atoms of N, N16

Start (Å):
N (-2.97, 0.02, -0.01); N (-1.59, 0.06, 0.04); N (-0.29, -0.01, 0.07); N (1.27, 0.05, -0.01); N (2.68, 0.08, -0.09); N (3.10, 1.05, -0.03); N (3.09, 2.50, -0.04); N (3.14, 3.91, 0.03); N (2.14, 5.06, -0.06); N (1.09, 6.01, -0.03); N (0.12, 7.04, 0.12); N (-0.88, 6.24, 0.01); N (-2.04, 5.21, 0.05); N (-2.84, 4.32, -0.02); N (-3.16, 2.96, 0.01); N (-3.08, 1.51, 0.01)

Relaxed: N6, 2 N3 and 2 N2
Energy released: 32.4 eV, ±2%

Relaxed positions (Å):
N (-1.73, -0.01, -0.57); N (-1.04, 0.94, -0.65); N (-0.34, 1.89, -0.72); N (1.69, -0.80, -0.52); N (2.48, -0.20, -0.06); N (4.75, 2.34, 0.18); N (3.69, 2.64, 0.62); N (2.64, 2.94, 1.05); N (1.48, 4.45, -1.46); N (0.69, 4.71, -0.70); N (-0.07, 4.98, 0.25); N (-1.40, 5.18, -0.28); N (-2.13, 5.53, 0.65); N (-2.92, 5.85, 1.40); N (-3.50, 2.55, 0.45); N (-4.50, 3.00, 0.42)

Heated to 2200 K, 1.5 ps at each temperature: 8 N2 (nitrogen)

---

# Spider of single atoms of Be and O, Be19O20

Start (Å):
Be (1.71, -0.01, -0.05); Be (0.94, 1.39, 0.03); Be (-0.39, 1.63, -0.09); O (-1.34, 0.64, 0.05); O (-1.31, -0.68, 0.06); O (-0.48, -1.56, 0.01); Be (1.10, -1.29, -0.01); Be (2.93, 1.14, 0.73); Be (4.12, 1.87, 1.34); Be (5.16, 2.19, 0.03); O (6.25, 2.63, -1.18); Be (1.28, 2.90, 0.68); Be (1.84, 4.23, 1.30); Be (2.05, 5.10, 0.13); O (2.49, 6.25, -1.09); Be (-1.35, 2.99, 0.82); Be (-1.79, 4.20, 1.38); Be (-2.17, 5.14, 0.11); Be (-2.54, 6.12, -1.07); Be (-3.03, 1.18, 0.68); O (-4.24, 1.68, 1.20); O (-5.10, 1.99, 0.22); O (-6.06, 2.52, -1.11); O (-3.01, -1.26, 0.79); O (-4.18, -1.78, 1.42); O (-5.17, -2.10, 0.09); Be (-6.18, -2.68, -1.07); O (-1.13, -2.90, 0.76); O (-1.72, -4.28, 1.29); O (-2.13, -5.26, 0.17); Be (-2.46, -6.13, -1.06); Be (1.16, -2.96, 0.59); O (1.79, -4.21, 1.39); O (2.18, -5.25, 0.04); O (2.61, -6.13, -1.00); O (2.99, -1.17, 0.83); O (4.25, -1.67, 1.25); Be (5.22, -2.11, 0.01); O (6.05, -2.61, -1.10)

Relaxed: Be19O16 and 2 O2
Energy released: 2159 kcal/mol, ±2%

Heated to 2200 K, 1.5 ps at each temperature: Be19O14 and 3 O2 (oxygen)

---

# Spiral of single atoms of C, C29

Start (Å):
C (-0.43, 0.68, 0.04); C (-1.37, -0.05, 0.04); C (-1.05, -1.46, -0.11); C (0.11, -2.08, -0.11); C (1.56, -1.72, 0.02); C (2.53, -0.75, 0.00); C (2.80, 0.63, 0.05); C (2.30, 1.96, -0.07); C (1.40, 2.97, -0.07); C (0.08, 3.60, 0.02); C (-1.39, 3.39, 0.03); C (-2.68, 2.78, 0.07); C (-3.71, 1.65, -0.01); C (-4.08, 0.31, 0.09); C (-4.11, -1.06, 0.03); C (-3.73, -2.38, -0.01); C (-2.76, -3.55, 0.02); C (-1.67, -4.43, 0.06); C (-0.17, -4.80, -0.19); C (1.26, -4.92, 0.06); C (2.60, -4.54, 0.07); C (3.80, -3.59, -0.05); C (4.82, -2.58, 0.03); C (5.39, -1.18, 0.04); C (5.57, 0.18, 0.05); C (5.43, 1.69, -0.02); C (5.06, 3.15, 0.02); C (4.17, 4.15, -0.00); C (3.15, 5.37, -0.02)

Relaxed: C29
Energy released: 2770 kJ/mol, ±2%

---

# Stick-man of single atoms of C, C21

Start (Å):
C (1.52, -0.04, -0.12); C (0.70, 1.40, -0.01); C (-0.83, 1.33, -0.08); C (-1.42, -0.01, -0.09); C (-0.73, -1.29, -0.05); C (0.78, -1.34, 0.04); C (-0.01, -3.21, -0.00); C (0.11, -4.58, -0.01); C (0.10, -6.18, -0.12); C (-3.57, -0.93, 0.07); C (-2.22, -1.70, 0.02); C (-1.17, -2.26, 0.06); C (1.20, -2.34, -0.02); C (2.39, -1.67, -0.06); C (3.55, -0.97, 0.00); C (-2.53, -10.19, 0.02); C (-1.82, -9.01, 0.06); C (-1.07, -7.90, 0.06); C (1.11, -7.96, -0.03); C (1.93, -9.10, -0.06); C (2.65, -10.32, 0.04)

Relaxed: C21
Energy released: 718 kcal/mol, ±2%